Reaction enthalpies from bond strengths, calculated (gas phase, 298.15 K, bond dissociation enthalpies in kJ/mol, from a machine-learned potential, ±2 kJ/mol)

O=NOC=CCc1ccccc1 + hydrogen sulfide (S) -> thiophenol (Sc1ccccc1) + CC=CON=O; broken C-C in O=NOC=CCc1ccccc1 364, S-H in hydrogen sulfide (S) 380; formed C-S in thiophenol (Sc1ccccc1) 366, C-H in CC=CON=O 361; ΔH 744 - 727 = 17 kJ/mol

O=S(=O)(O)OC=CF + hydrogen chloride (Cl) -> FC=CCl + O=S(=O)(O)O; broken C-O in O=S(=O)(O)OC=CF 415, Cl-H in hydrogen chloride (Cl) 431; formed C-Cl in FC=CCl 400, O-H in O=S(=O)(O)O 459; ΔH 846 - 859 = -13 kJ/mol

O=[N+]([O-])C=CC1CC1 + hydrogen fluoride (F) -> O=[N+]([O-])C=CF + cyclopropane (C1CC1); broken C-C in O=[N+]([O-])C=CC1CC1 477, F-H in hydrogen fluoride (F) 570; formed C-F in O=[N+]([O-])C=CF 514, C-H in cyclopropane (C1CC1) 455; ΔH 1047 - 969 = 78 kJ/mol